Bond lengths and angles (calculated, isolated molecules, atoms numbered as in the SMILES, hydrogens last)

**C[C@H]1CCC[C@](S)(NC(=O)Nc2ccccc2)CC1**

bond	length (Å)
C1-C2	1.524
C2-C3	1.527
C3-C4	1.527
C4-C5	1.530
C5-C6	1.533
C6-S7	1.843
C6-N8	1.457
N8-C9	1.364
C9=O10	1.220
C9-N11	1.385
N11-C12	1.412
C12:C13	1.396
C13:C14	1.390
C14:C15	1.390
C15:C16	1.391
C16:C17	1.390
C6-C18	1.535
C18-C19	1.528
C19-C2	1.531
C17:C12	1.394
C1-H20	1.090
C1-H21	1.090
C1-H22	1.092
C2-H23	1.096
C3-H24	1.096
C3-H25	1.093
C4-H26	1.091
C4-H27	1.093
C5-H28	1.091
C5-H29	1.093
S7-H30	1.340
N8-H31	1.006
N11-H32	1.006
C13-H33	1.082
C14-H34	1.081
C15-H35	1.080
C16-H36	1.081
C17-H37	1.082
C18-H38	1.093
C18-H39	1.086
C19-H40	1.092
C19-H41	1.094

angle	value (degrees)
C1-C2-C3	109.4
C1-C2-C19	110.4
C3-C2-C19	114.2
C2-C3-C4	116.5
C3-C4-C5	112.7
C4-C5-C6	115.2
C5-C6-S7	104.7
C5-C6-N8	106.7
C5-C6-C18	113.2
S7-C6-N8	111.5
S7-C6-C18	110.6
N8-C6-C18	110.1
C6-N8-C9	122.8
N8-C9-O10	123.9

**CN(C)C[C@H](O)C#N**

bond	length (Å)
C1-N2	1.456
N2-C3	1.459
N2-C4	1.455
C4-C5	1.535
C5-O6	1.400
C5-C7	1.483
C7#N8	1.156
C1-H9	1.088
C1-H10	1.099
C1-H11	1.088
C3-H12	1.088
C3-H13	1.099
C3-H14	1.086
C4-H15	1.097
C4-H16	1.089
C5-H17	1.090
O6-H18	0.971

angle	value (degrees)
C1-N2-C3	110.0
C1-N2-C4	111.2
C3-N2-C4	112.3
N2-C4-C5	110.3
C4-C5-O6	109.8
C4-C5-C7	112.1
O6-C5-C7	111.3
C5-C7-N8	178.9